**Computed isomers (isolated molecules, 298.15 K, from a machine-learned potential, ±0.2 kcal/mol)**

C9H13NO2:

isomer: relative enthalpy (kcal/mol)
C=CCC(=O)/C=C/CNC(C)=O: 0.3
C=CCC(=O)/C=C\CNC(C)=O: 0.0

C9H14O4:

C=CO[C@H](/C=C/OC(C)=O)CCO: 1.9
C=CO[C@H](/C=C\OC(C)=O)CCO: 0.0

C12H13FO:

O=C1[C@H](Cc2ccccc2)CC[C@@H]1F: 0.4
O=C1[C@H](Cc2ccccc2)CC[C@H]1F: 0.0

C20H31N3O:

CN[C@H]1C[C@@H](CN2CCCCC2)CC[C@H]1NC(=O)c1ccccc1: 4.0
CN[C@H]1C[C@H](CN2CCCCC2)CC[C@H]1NC(=O)c1ccccc1: 2.3
CN[C@H]1C[C@@H](CN2CCCCC2)CC[C@@H]1NC(=O)c1ccccc1: 1.8
CN[C@H]1C[C@H](CN2CCCCC2)CC[C@@H]1NC(=O)c1ccccc1: 0.0